## Proton affinities, calculated (isolated molecules, 298.15 K, ±0.02 eV)

### CCNc1cccc(Cc2ccccc2)c1

| ion formed | atom | proton affinity (eV) |
| --- | --- | --- |
| CC[NH2+]c1cccc(Cc2ccccc2)c1 | N | 9.729 |

### CC(=O)CC=CC(=O)CBr

| ion formed | atom | proton affinity (eV) |
| --- | --- | --- |
| CC(=O)CC=CC(=[OH+])CBr | O | 9.211 |
| CC(=[OH+])CC=CC(=O)CBr | O | 9.195 |